Enthalpies of homolysis (calculated, gas phase, 298.15 K, from a machine-learned potential, ±2 kJ/mol)

NCC1CCNCC1:

bond	radicals formed	enthalpy of homolysis (kJ/mol)
C-C	[CH2]N + [CH]1CCNCC1	341.3
C-N	[NH2] (amino radical) + [CH2]C1CCNCC1	358.8
C-H	NCC1C[CH]NCC1 + [H] (hydrogen atom)	384.0
C-H	N[CH]C1CCNCC1 + [H] (hydrogen atom)	386.4
N-H	NCC1CC[N]CC1 + [H] (hydrogen atom)	398.1
C-H	NC[C]1CCNCC1 + [H] (hydrogen atom)	408.7
N-H	[NH]CC1CCNCC1 + [H] (hydrogen atom)	414.3
C-H	NCC1[CH]CNCC1 + [H] (hydrogen atom)	418.8

NCN1CCC(C(=O)O)CC1:

bond	radicals formed	enthalpy of homolysis (kJ/mol)
C-N	[CH2]N + O=C(O)C1CC[N]CC1	323.5
C-N	[NH2] (amino radical) + [CH2]N1CCC(C(=O)O)CC1	337.2
C-H	NCN1CC[C](C(=O)O)CC1 + [H] (hydrogen atom)	380.4
C-H	NCN1[CH]CC(C(=O)O)CC1 + [H] (hydrogen atom)	384.8
C-C	NCN1CC[CH]CC1 + O=[C]O	385.1
C-H	N[CH]N1CCC(C(=O)O)CC1 + [H] (hydrogen atom)	389.5
C-H	NCN1C[CH]C(C(=O)O)CC1 + [H] (hydrogen atom)	423.0
N-H	[NH]CN1CCC(C(=O)O)CC1 + [H] (hydrogen atom)	423.7
C-O	NCN1CCC([C]=O)CC1 + [OH] (hydroxyl radical)	457.2
O-H	NCN1CCC(C([O])=O)CC1 + [H] (hydrogen atom)	458.0

NCN1CCC(C(F)(F)F)CC1:

bond	radicals formed	enthalpy of homolysis (kJ/mol)
C-N	[CH2]N + FC(F)(F)C1CC[N]CC1	324.2
C-N	[NH2] (amino radical) + [CH2]N1CCC(C(F)(F)F)CC1	337.6
C-H	N[CH]N1CCC(C(F)(F)F)CC1 + [H] (hydrogen atom)	385.8
C-H	NCN1[CH]CC(C(F)(F)F)CC1 + [H] (hydrogen atom)	386.4
C-H	NCN1CC[C](C(F)(F)F)CC1 + [H] (hydrogen atom)	417.7
C-C	NCN1CC[CH]CC1 + F[C](F)F	423.0
C-H	NCN1C[CH]C(C(F)(F)F)CC1 + [H] (hydrogen atom)	424.3
N-H	[NH]CN1CCC(C(F)(F)F)CC1 + [H] (hydrogen atom)	427.8
C-F	NCN1CCC([C](F)F)CC1 + [F] (fluorine atom)	535.5

NCN1CCC(C2CC2)CC1:

bond	radicals formed	enthalpy of homolysis (kJ/mol)
C-N	[CH2]N + C1CC(C2CC2)CC[N]1	320.8
C-N	[NH2] (amino radical) + [CH2]N1CCC(C2CC2)CC1	335.2
C-H	NCN1[CH]CC(C2CC2)CC1 + [H] (hydrogen atom)	381.9
C-H	N[CH]N1CCC(C2CC2)CC1 + [H] (hydrogen atom)	385.0
C-H	NCN1CC[C](C2CC2)CC1 + [H] (hydrogen atom)	402.7
C-C	NCN1CC[CH]CC1 + [CH]1CC1	411.9
N-H	[NH]CN1CCC(C2CC2)CC1 + [H] (hydrogen atom)	419.3
C-H	NCN1C[CH]C(C2CC2)CC1 + [H] (hydrogen atom)	419.8
C-H	NCN1CCC([C]2CC2)CC1 + [H] (hydrogen atom)	446.6
C-H	NCN1CCC(C2[CH]C2)CC1 + [H] (hydrogen atom)	454.4

NCN1CCC(CO)CC1:

bond	radicals formed	enthalpy of homolysis (kJ/mol)
C-N	[CH2]N + OCC1CC[N]CC1	322.0
C-N	[NH2] (amino radical) + [CH2]N1CCC(CO)CC1	336.3
C-C	NCN1CC[CH]CC1 + [CH2]O	361.0
C-H	NCN1[CH]CC(CO)CC1 + [H] (hydrogen atom)	385.5
C-H	N[CH]N1CCC(CO)CC1 + [H] (hydrogen atom)	390.4
C-O	[CH2]C1CCN(CN)CC1 + [OH] (hydroxyl radical)	395.5
C-H	NCN1CCC([CH]O)CC1 + [H] (hydrogen atom)	398.8
C-H	NCN1CC[C](CO)CC1 + [H] (hydrogen atom)	409.4
C-H	NCN1C[CH]C(CO)CC1 + [H] (hydrogen atom)	420.9
N-H	[NH]CN1CCC(CO)CC1 + [H] (hydrogen atom)	423.8
O-H	NCN1CCC(C[O])CC1 + [H] (hydrogen atom)	437.9

NCN1CCC(Cl)CC1:

bond	radicals formed	enthalpy of homolysis (kJ/mol)
C-N	[CH2]N + ClC1CC[N]CC1	322.4
C-N	[NH2] (amino radical) + [CH2]N1CCC(Cl)CC1	337.4
C-Cl	NCN1CC[CH]CC1 + [Cl] (chlorine atom)	360.2
C-H	NCN1[CH]CC(Cl)CC1 + [H] (hydrogen atom)	382.8
C-H	N[CH]N1CCC(Cl)CC1 + [H] (hydrogen atom)	385.8
C-H	NCN1CC[C](Cl)CC1 + [H] (hydrogen atom)	404.5
N-H	[NH]CN1CCC(Cl)CC1 + [H] (hydrogen atom)	419.5
C-H	NCN1C[CH]C(Cl)CC1 + [H] (hydrogen atom)	426.0

NCN1CCC(N)CC1:

bond	radicals formed	enthalpy of homolysis (kJ/mol)
C-N	[CH2]N + NC1CC[N]CC1	322.4
C-N	[NH2] (amino radical) + [CH2]N1CCC(N)CC1	336.1
C-N	NCN1CC[CH]CC1 + [NH2] (amino radical)	363.0
C-H	NCN1CC[C](N)CC1 + [H] (hydrogen atom)	381.9
C-H	NCN1[CH]CC(N)CC1 + [H] (hydrogen atom)	382.4
C-H	N[CH]N1CCC(N)CC1 + [H] (hydrogen atom)	385.6
N-H	[NH]CN1CCC(N)CC1 + [H] (hydrogen atom)	420.3
C-H	NCN1C[CH]C(N)CC1 + [H] (hydrogen atom)	421.4
N-H	[NH]C1CCN(CN)CC1 + [H] (hydrogen atom)	421.7

NCN1CCC(O)CC1:

bond	radicals formed	enthalpy of homolysis (kJ/mol)
C-N	[CH2]N + OC1CC[N]CC1	321.3
C-N	[NH2] (amino radical) + [CH2]N1CCC(O)CC1	336.7
C-H	NCN1[CH]CC(O)CC1 + [H] (hydrogen atom)	382.6
C-H	N[CH]N1CCC(O)CC1 + [H] (hydrogen atom)	385.6
C-H	NCN1CC[C](O)CC1 + [H] (hydrogen atom)	394.5
C-O	NCN1CC[CH]CC1 + [OH] (hydroxyl radical)	401.3
C-H	NCN1C[CH]C(O)CC1 + [H] (hydrogen atom)	422.0
N-H	[NH]CN1CCC(O)CC1 + [H] (hydrogen atom)	422.9
O-H	NCN1CCC([O])CC1 + [H] (hydrogen atom)	442.9